**Computed conformers (isolated molecules, atoms numbered as in the SMILES, hydrogens last, from a machine-learned potential, ±0.4 kJ/mol)**

CN(C)/C=N\OC(=O)Cc1ccco1:

| conformer | shape | relative energy (kJ/mol) |
| --- | --- | --- |
| 1 | C1-N2-C4-N5 167°; C4-N5-O6-C7 -162°; N5-O6-C7-O8 5°; O6-C7-C9-C10 -30°; C7-C9-C10-C11 115° | 0.0 |
| 2 | C1-N2-C4-N5 10°; C4-N5-O6-C7 175°; N5-O6-C7-O8 179°; O6-C7-C9-C10 -74°; C7-C9-C10-C11 -27° | 4.7 |
| 3 | C1-N2-C4-N5 10°; C4-N5-O6-C7 176°; N5-O6-C7-O8 176°; O6-C7-C9-C10 -77°; C7-C9-C10-C11 104° | 5.2 |

CN(C)CC(=O)O/N=C/C1CCC1:

| conformer | shape | relative energy (kJ/mol) |
| --- | --- | --- |
| 1 | C1-N2-C4-C5 67°; N2-C4-C5-O6 -6°; C4-C5-O7-N8 176°; C5-O7-N8-C9 170°; N8-C9-C10-C11 126° | 0.0 |
| 2 | C1-N2-C4-C5 66°; N2-C4-C5-O6 -7°; C4-C5-O7-N8 176°; C5-O7-N8-C9 174°; N8-C9-C10-C11 -111° | 0.9 |
| 3 | C1-N2-C4-C5 -168°; N2-C4-C5-O6 4°; C4-C5-O7-N8 -177°; C5-O7-N8-C9 -174°; N8-C9-C10-C11 130° | 3.1 |
| 4 | C1-N2-C4-C5 66°; N2-C4-C5-O6 -71°; C4-C5-O7-N8 -177°; C5-O7-N8-C9 179°; N8-C9-C10-C11 3° | 3.8 |
| 5 | C1-N2-C4-C5 -165°; N2-C4-C5-O6 -5°; C4-C5-O7-N8 2°; C5-O7-N8-C9 -174°; N8-C9-C10-C11 9° | 4.2 |

CN(C)CC(=O)O/N=C\C1CCC1:

| conformer | shape | relative energy (kJ/mol) |
| --- | --- | --- |
| 1 | C1-N2-C4-C5 65°; N2-C4-C5-O6 0°; C4-C5-O7-N8 0°; C5-O7-N8-C9 -179°; N8-C9-C10-C11 -75° | 0.0 |
| 2 | C1-N2-C4-C5 65°; N2-C4-C5-O6 0°; C4-C5-O7-N8 179°; C5-O7-N8-C9 -180°; N8-C9-C10-C11 174° | 2.5 |
| 3 | C1-N2-C4-C5 -174°; N2-C4-C5-O6 -141°; C4-C5-O7-N8 180°; C5-O7-N8-C9 175°; N8-C9-C10-C11 -62° | 2.9 |
| 4 | C1-N2-C4-C5 166°; N2-C4-C5-O6 2°; C4-C5-O7-N8 2°; C5-O7-N8-C9 180°; N8-C9-C10-C11 -174° | 3.0 |
| 5 | C1-N2-C4-C5 -64°; N2-C4-C5-O6 -78°; C4-C5-O7-N8 -177°; C5-O7-N8-C9 178°; N8-C9-C10-C11 179° | 5.0 |

CN(C)CC(=O)O/N=C/[C@H]1CO1:

| conformer | shape | relative energy (kJ/mol) |
| --- | --- | --- |
| 1 | C1-N2-C4-C5 64°; N2-C4-C5-O6 3°; C4-C5-O7-N8 -180°; C5-O7-N8-C9 -177°; N8-C9-C10-C11 151° | 0.0 |
| 2 | C1-N2-C4-C5 -65°; N2-C4-C5-O6 0°; C4-C5-O7-N8 1°; C5-O7-N8-C9 -178°; N8-C9-C10-C11 151° | 0.7 |
| 3 | C1-N2-C4-C5 -64°; N2-C4-C5-O6 78°; C4-C5-O7-N8 177°; C5-O7-N8-C9 -177°; N8-C9-C10-C11 151° | 3.4 |
| 4 | C1-N2-C4-C5 72°; N2-C4-C5-O6 -3°; C4-C5-O7-N8 -2°; C5-O7-N8-C9 -177°; N8-C9-C10-C11 153° | 4.0 |
| 5 | C1-N2-C4-C5 65°; N2-C4-C5-O6 -131°; C4-C5-O7-N8 179°; C5-O7-N8-C9 -178°; N8-C9-C10-C11 151° | 4.6 |

CN(C)CC(=O)O/N=C\[C@H]1CO1:

| conformer | shape | relative energy (kJ/mol) |
| --- | --- | --- |
| 1 | C1-N2-C4-C5 -66°; N2-C4-C5-O6 1°; C4-C5-O7-N8 -1°; C5-O7-N8-C9 178°; N8-C9-C10-C11 135° | 0.0 |
| 2 | C1-N2-C4-C5 -66°; N2-C4-C5-O6 5°; C4-C5-O7-N8 -177°; C5-O7-N8-C9 -177°; N8-C9-C10-C11 133° | 2.2 |
| 3 | C1-N2-C4-C5 167°; N2-C4-C5-O6 2°; C4-C5-O7-N8 3°; C5-O7-N8-C9 -180°; N8-C9-C10-C11 135° | 3.1 |
| 4 | C1-N2-C4-C5 171°; N2-C4-C5-O6 149°; C4-C5-O7-N8 -178°; C5-O7-N8-C9 -179°; N8-C9-C10-C11 136° | 4.6 |

CN(C)CC(=O)O/N=C/C=O:

| conformer | shape | relative energy (kJ/mol) |
| --- | --- | --- |
| 1 | C1-N2-C4-C5 -65°; N2-C4-C5-O6 0°; C4-C5-O7-N8 179°; C5-O7-N8-C9 -180°; N8-C9-C10-O11 180° | 0.0 |
| 2 | C1-N2-C4-C5 -66°; N2-C4-C5-O6 0°; C4-C5-O7-N8 0°; C5-O7-N8-C9 180°; N8-C9-C10-O11 180° | 2.1 |
| 3 | C1-N2-C4-C5 70°; N2-C4-C5-O6 2°; C4-C5-O7-N8 -180°; C5-O7-N8-C9 -180°; N8-C9-C10-O11 -180° | 2.8 |
| 4 | C1-N2-C4-C5 -65°; N2-C4-C5-O6 76°; C4-C5-O7-N8 176°; C5-O7-N8-C9 -179°; N8-C9-C10-O11 -179° | 3.8 |